# Calculated conformers of CP(C)[C@H]1CN[C@H]2CCCC[C@@H]12 (isolated molecules, atoms numbered as in the SMILES, hydrogens last, from a machine-learned potential, ±0.4 kJ/mol)

conformer: shape | ΔE (kJ/mol)
1: C1-P2-C4-C5 171°; N6 on C7 axial; C4 on C12 equatorial | 0.0
2: C1-P2-C4-C5 61°; N6 on C7 axial; C4 on C12 equatorial | 7.6
3: C1-P2-C4-C5 165°; N6 on C7 equatorial; C4 on C12 axial | 13.0
4: C1-P2-C4-C5 -65°; N6 on C7 axial; C4 on C12 equatorial | 14.2
5: C1-P2-C4-C5 172° | 18.5